Relaxed molecules, calculated positions (Å). Atoms in the order of the SMILES, hydrogens last

## CC(=O)C/C=N\OC(=O)C[N+](=O)[O-]

atom x y z
C1 3.235 2.302 -1.432
C2 2.643 1.660 -0.210
O3 3.192 1.679 0.868
C4 1.304 0.972 -0.408
C5 0.831 0.273 0.820
N6 -0.243 -0.405 0.933
O7 -0.943 -0.389 -0.307
C8 -2.101 -1.105 -0.267
O9 -2.785 -1.157 -1.239
C10 -2.415 -1.784 1.051
N11 -3.687 -2.533 0.878
O12 -4.718 -1.942 1.149
O13 -3.600 -3.680 0.474
H14 2.507 2.961 -1.905
H15 3.489 1.530 -2.159
H16 4.126 2.859 -1.163
H17 1.368 0.271 -1.243
H18 0.566 1.715 -0.723
H19 1.430 0.321 1.719
H20 -2.556 -1.056 1.842
H21 -1.641 -2.493 1.319

Double bonds: C2=O3, C5=N6, C8=O9, N11=O12

Angles: C1–C2–O3 123°, C1–C2–C4 116°, O3–C2–C4 122°, C2–C4–C5 113°, C4–C5–N6 126°, C5–N6–O7 109°, N6–O7–C8 113°, O7–C8–O9 119°, O7–C8–C10 116°, O9–C8–C10 125°, C8–C10–N11 108°, C10–N11–O12 117°, C10–N11–O13 117°, O12–N11–O13 126°

## C[C@H](N=[N+]=[N-])C(F)(F)F

atom x y z
C1 0.017 1.545 -0.402
C2 -0.192 0.165 0.186
N3 0.933 -0.124 1.083
N4 0.703 -0.998 1.930
N5 0.621 -1.765 2.759
C6 -0.262 -0.892 -0.907
F7 -0.387 -2.116 -0.381
F8 -1.324 -0.682 -1.692
F9 0.821 -0.895 -1.680
H10 0.004 2.281 0.398
H11 0.980 1.593 -0.903
H12 -0.771 1.779 -1.113
H13 -1.143 0.109 0.721

Double bonds: N3=N4, N4=N5

Angles: C1–C2–N3 108°, C1–C2–C6 111°, N3–C2–C6 110°, C2–N3–N4 114°, N3–N4–N5 173°, C2–C6–F7 111°, C2–C6–F8 110°, C2–C6–F9 112°, F7–C6–F8 107°, F7–C6–F9 108°, F8–C6–F9 108°

## CC(C)/C=C(\C(=O)O)C1CC1

atom x y z
C1 0.638 0.040 -2.537
C2 0.242 -1.029 -1.517
C3 -0.752 -2.014 -2.126
C4 -0.369 -0.375 -0.315
C5 0.209 -0.030 0.846
C6 1.651 -0.296 1.086
O7 2.509 -0.420 0.246
O8 1.934 -0.377 2.406
C9 -0.536 0.621 1.959
C10 -1.698 1.526 1.684
C11 -0.396 2.106 2.166
H12 1.397 0.700 -2.123
H13 -0.228 0.639 -2.823
H14 1.036 -0.427 -3.438
H15 1.144 -1.560 -1.222
H16 -1.657 -1.496 -2.452
H17 -0.317 -2.507 -2.995
H18 -1.042 -2.781 -1.409
H19 -1.429 -0.152 -0.407
H20 2.885 -0.535 2.458
H21 -0.588 0.039 2.868
H22 -1.968 1.711 0.655
H23 -2.528 1.497 2.373
H24 0.196 2.648 1.442
H25 -0.336 2.473 3.179

Double bonds: C4=C5, C6=O7

Angles: C1–C2–C3 111°, C1–C2–C4 110°, C3–C2–C4 110°, C2–C4–C5 129°, C4–C5–C6 121°, C4–C5–C9 123°, C6–C5–C9 116°, C5–C6–O7 127°, C5–C6–O8 112°, O7–C6–O8 122°, C5–C9–C10 121°, C5–C9–C11 119°, C10–C9–C11 60°, C9–C10–C11 60°, C9–C11–C10 60°

## CC#CCSC(=O)Cc1cccs1

atom x y z
C1 -2.386 -4.207 -2.791
C2 -2.244 -2.925 -2.109
C3 -2.136 -1.867 -1.542
C4 -1.988 -0.587 -0.866
S5 -0.306 0.044 -1.140
C6 -0.444 1.530 -0.198
O7 -1.458 1.872 0.359
C8 0.851 2.321 -0.125
C9 1.568 2.044 1.160
C10 2.699 1.293 1.335
C11 3.099 1.205 2.695
C12 2.260 1.890 3.526
S13 0.984 2.637 2.665
H14 -2.887 -4.080 -3.749
H15 -1.411 -4.655 -2.974
H16 -2.971 -4.899 -2.189
H17 -2.138 -0.679 0.208
H18 -2.690 0.151 -1.245
H19 1.502 2.053 -0.957
H20 0.586 3.375 -0.211
H21 3.220 0.824 0.514
H22 3.966 0.663 3.039
H23 2.323 1.995 4.596

Double bond: C6=O7
Triple bond: C2#C3
Aromatic bonds: C9:C10, C9:S13, C10:C11, C11:C12, C12:S13

Angles: C1–C2–C3 180°, C2–C3–C4 179°, C3–C4–S5 109°, C4–S5–C6 98°, S5–C6–O7 123°, S5–C6–C8 113°, O7–C6–C8 123°, C6–C8–C9 111°, C8–C9–C10 127°, C8–C9–S13 122°, C10–C9–S13 111°, C9–C10–C11 113°, C10–C11–C12 112°, C11–C12–S13 112°, C9–S13–C12 92°

## CCOCOCS

atom x y z
C1 0.020 2.726 0.017
C2 -0.610 1.403 0.372
O3 0.438 0.480 0.649
C4 -0.028 -0.781 1.011
O5 -0.638 -1.467 -0.057
C6 0.252 -1.790 -1.095
S7 1.433 -3.109 -0.695
H8 -0.751 3.473 -0.171
H9 0.653 3.075 0.831
H10 0.633 2.628 -0.877
H11 -1.245 1.496 1.260
H12 -1.229 1.029 -0.445
H13 0.838 -1.334 1.373
H14 -0.801 -0.714 1.779
H15 -0.357 -2.095 -1.938
H16 0.864 -0.932 -1.374
H17 0.525 -4.089 -0.639

Angles: C1–C2–O3 108°, C2–O3–C4 113°, O3–C4–O5 113°, C4–O5–C6 113°, O5–C6–S7 115°

## NCCN(C=O)CC(F)F

atom x y z
N1 -1.417 -1.813 1.314
C2 -0.052 -1.348 1.524
C3 0.032 0.136 1.214
N4 -0.285 0.429 -0.173
C5 -1.472 0.978 -0.538
O6 -1.769 1.254 -1.685
C7 0.687 0.163 -1.211
C8 1.450 1.415 -1.575
F9 2.347 1.120 -2.548
F10 2.157 1.851 -0.495
H11 -1.640 -1.816 0.328
H12 -1.524 -2.764 1.638
H13 0.205 -1.489 2.573
H14 0.697 -1.890 0.934
H15 -0.687 0.667 1.836
H16 1.028 0.520 1.438
H17 -2.145 1.144 0.314
H18 1.397 -0.585 -0.867
H19 0.179 -0.195 -2.105
H20 0.811 2.227 -1.915

Double bond: C5=O6

Angles: N1–C2–C3 110°, C2–C3–N4 112°, C3–N4–C5 122°, C3–N4–C7 120°, C5–N4–C7 118°, N4–C5–O6 124°, N4–C7–C8 111°, C7–C8–F9 109°, C7–C8–F10 110°, F9–C8–F10 107°